**Enthalpies of homolysis (computed, isolated molecules, 298.15 K, ±0.6 kcal/mol)**

CC(C)(C)c1nc2ccc(N)cc2[nH]1:

| bond | radicals formed | enthalpy of homolysis (kcal/mol) |
| --- | --- | --- |
| C-C | methyl radical, [CH3] + C[C](C)c1nc2ccc(N)cc2[nH]1 | 74.5 |
| C-C | tert-butyl radical, C[C](C)C + Nc1ccc2n[c][nH]c2c1 | 105.9 |
| C-N | CC(C)(C)c1nc2cc[c]cc2[nH]1 + amino radical, [NH2] | 103.1 |
| C-H | [CH2]C(C)(C)c1nc2ccc(N)cc2[nH]1 + hydrogen atom, [H] | 101.7 |
| C-H | CC(C)(C)c1nc2[c]cc(N)cc2[nH]1 + hydrogen atom, [H] | 114.2 |
| C-H | CC(C)(C)c1nc2c[c]c(N)cc2[nH]1 + hydrogen atom, [H] | 113.5 |
| N-H | CC(C)(C)c1nc2ccc([NH])cc2[nH]1 + hydrogen atom, [H] | 87.8 |
| C-H | CC(C)(C)c1nc2ccc(N)[c]c2[nH]1 + hydrogen atom, [H] | 114.0 |
| N-H | CC(C)(C)C1=Nc2ccc(N)cc2[N]1 + hydrogen atom, [H] | 89.5 |

CC(C)(C)c1nc2ccc(O)cc2[nH]1:

| bond | radicals formed | enthalpy of homolysis (kcal/mol) |
| --- | --- | --- |
| C-C | methyl radical, [CH3] + C[C](C)c1nc2ccc(O)cc2[nH]1 | 74.9 |
| C-C | tert-butyl radical, C[C](C)C + Oc1ccc2n[c][nH]c2c1 | 106.2 |
| C-O | CC(C)(C)c1nc2cc[c]cc2[nH]1 + hydroxyl radical, [OH] | 110.9 |
| C-H | [CH2]C(C)(C)c1nc2ccc(O)cc2[nH]1 + hydrogen atom, [H] | 101.8 |
| C-H | CC(C)(C)c1nc2[c]cc(O)cc2[nH]1 + hydrogen atom, [H] | 114.4 |
| C-H | CC(C)(C)c1nc2c[c]c(O)cc2[nH]1 + hydrogen atom, [H] | 113.5 |
| O-H | CC(C)(C)c1nc2ccc([O])cc2[nH]1 + hydrogen atom, [H] | 82.9 |
| C-H | CC(C)(C)c1nc2ccc(O)[c]c2[nH]1 + hydrogen atom, [H] | 114.5 |
| N-H | CC(C)(C)C1=Nc2ccc(O)cc2[N]1 + hydrogen atom, [H] | 93.1 |

CC(C)(C)c1nc2ccc([N+](=O)[O-])cc2[nH]1:

| bond | radicals formed | enthalpy of homolysis (kcal/mol) |
| --- | --- | --- |
| C-C | methyl radical, [CH3] + C[C](C)c1nc2ccc([N+](=O)[O-])cc2[nH]1 | 75.4 |
| C-C | tert-butyl radical, C[C](C)C + O=[N+]([O-])c1ccc2n[c][nH]c2c1 | 107.7 |
| C-H | [CH2]C(C)(C)c1nc2ccc([N+](=O)[O-])cc2[nH]1 + hydrogen atom, [H] | 102.0 |
| C-H | CC(C)(C)c1nc2[c]cc([N+](=O)[O-])cc2[nH]1 + hydrogen atom, [H] | 115.2 |
| C-H | CC(C)(C)c1nc2c[c]c([N+](=O)[O-])cc2[nH]1 + hydrogen atom, [H] | 115.6 |
| C-H | CC(C)(C)c1nc2ccc([N+](=O)[O-])[c]c2[nH]1 + hydrogen atom, [H] | 115.9 |
| N-H | CC(C)(C)C1=Nc2ccc([N+](=O)[O-])cc2[N]1 + hydrogen atom, [H] | 101.2 |
| C-N | CC(C)(C)c1nc2cc[c]cc2[nH]1 + O=[N+][O-] | 75.5 |

CC(C)(C)c1nc2ccccc2[nH]1:

| bond | radicals formed | enthalpy of homolysis (kcal/mol) |
| --- | --- | --- |
| C-C | methyl radical, [CH3] + C[C](C)c1nc2ccccc2[nH]1 | 75.3 |
| C-C | tert-butyl radical, C[C](C)C + [c]1nc2ccccc2[nH]1 | 106.1 |
| C-H | [CH2]C(C)(C)c1nc2ccccc2[nH]1 + hydrogen atom, [H] | 101.7 |
| C-H | CC(C)(C)c1nc2[c]cccc2[nH]1 + hydrogen atom, [H] | 114.3 |
| C-H | CC(C)(C)c1nc2c[c]ccc2[nH]1 + hydrogen atom, [H] | 112.9 |
| C-H | CC(C)(C)c1nc2cc[c]cc2[nH]1 + hydrogen atom, [H] | 113.0 |
| C-H | CC(C)(C)c1nc2ccc[c]c2[nH]1 + hydrogen atom, [H] | 113.1 |
| N-H | CC(C)(C)C1=Nc2ccccc2[N]1 + hydrogen atom, [H] | 98.0 |

CC(C)c1ccc2nc(C#N)[nH]c2c1:

| bond | radicals formed | enthalpy of homolysis (kcal/mol) |
| --- | --- | --- |
| C-C | methyl radical, [CH3] + C[CH]c1ccc2nc(C#N)[nH]c2c1 | 75.7 |
| C-C | isopropyl radical, C[CH]C + N#Cc1nc2cc[c]cc2[nH]1 | 101.5 |
| C-C | CC(C)c1ccc2n[c][nH]c2c1 + [C]#N | 133.1 |
| C-H | [CH2]C(C)c1ccc2nc(C#N)[nH]c2c1 + hydrogen atom, [H] | 101.6 |
| C-H | C[C](C)c1ccc2nc(C#N)[nH]c2c1 + hydrogen atom, [H] | 86.3 |
| C-H | CC(C)c1[c]cc2nc(C#N)[nH]c2c1 + hydrogen atom, [H] | 112.6 |
| C-H | CC(C)c1c[c]c2nc(C#N)[nH]c2c1 + hydrogen atom, [H] | 114.8 |
| N-H | CC(C)c1ccc2c(c1)[N]C(C#N)=N2 + hydrogen atom, [H] | 98.3 |
| C-H | CC(C)c1[c]c2[nH]c(C#N)nc2cc1 + hydrogen atom, [H] | 113.7 |

CC(C)c1ccc2nc(C(=O)O)[nH]c2c1:

| bond | radicals formed | enthalpy of homolysis (kcal/mol) |
| --- | --- | --- |
| C-C | methyl radical, [CH3] + C[CH]c1ccc2nc(C(=O)O)[nH]c2c1 | 76.3 |
| C-C | isopropyl radical, C[CH]C + O=C(O)c1nc2cc[c]cc2[nH]1 | 101.5 |
| C-C | CC(C)c1ccc2n[c][nH]c2c1 + O=[C]O | 111.7 |
| C-O | CC(C)c1ccc2nc([C]=O)[nH]c2c1 + hydroxyl radical, [OH] | 112.9 |
| C-H | [CH2]C(C)c1ccc2nc(C(=O)O)[nH]c2c1 + hydrogen atom, [H] | 101.6 |
| C-H | C[C](C)c1ccc2nc(C(=O)O)[nH]c2c1 + hydrogen atom, [H] | 86.3 |
| C-H | CC(C)c1[c]cc2nc(C(=O)O)[nH]c2c1 + hydrogen atom, [H] | 112.6 |
| C-H | CC(C)c1c[c]c2nc(C(=O)O)[nH]c2c1 + hydrogen atom, [H] | 114.6 |
| O-H | CC(C)c1ccc2nc(C([O])=O)[nH]c2c1 + hydrogen atom, [H] | 114.2 |
| N-H | CC(C)c1ccc2c(c1)[N]C(C(=O)O)=N2 + hydrogen atom, [H] | 104.8 |
| C-H | CC(C)c1[c]c2[nH]c(C(=O)O)nc2cc1 + hydrogen atom, [H] | 113.8 |

CC(C)c1ccc2nc(C(F)(F)F)[nH]c2c1:

| bond | radicals formed | enthalpy of homolysis (kcal/mol) |
| --- | --- | --- |
| C-C | methyl radical, [CH3] + C[CH]c1ccc2nc(C(F)(F)F)[nH]c2c1 | 76.0 |
| C-C | isopropyl radical, C[CH]C + FC(F)(F)c1nc2cc[c]cc2[nH]1 | 101.3 |
| C-C | CC(C)c1ccc2n[c][nH]c2c1 + F[C](F)F | 110.6 |
| C-F | CC(C)c1ccc2nc([C](F)F)[nH]c2c1 + fluorine atom, [F] | 118.9 |
| C-H | [CH2]C(C)c1ccc2nc(C(F)(F)F)[nH]c2c1 + hydrogen atom, [H] | 101.6 |
| C-H | C[C](C)c1ccc2nc(C(F)(F)F)[nH]c2c1 + hydrogen atom, [H] | 86.6 |
| C-H | CC(C)c1[c]cc2nc(C(F)(F)F)[nH]c2c1 + hydrogen atom, [H] | 112.5 |
| C-H | CC(C)c1c[c]c2nc(C(F)(F)F)[nH]c2c1 + hydrogen atom, [H] | 114.7 |
| N-H | CC(C)c1ccc2c(c1)[N]C(C(F)(F)F)=N2 + hydrogen atom, [H] | 98.6 |
| C-H | CC(C)c1[c]c2[nH]c(C(F)(F)F)nc2cc1 + hydrogen atom, [H] | 113.6 |

CC(C)c1ccc2nc(C3CC3)[nH]c2c1:

| bond | radicals formed | enthalpy of homolysis (kcal/mol) |
| --- | --- | --- |
| C-C | methyl radical, [CH3] + C[CH]c1ccc2nc(C3CC3)[nH]c2c1 | 76.3 |
| C-C | isopropyl radical, C[CH]C + [c]1ccc2nc(C3CC3)[nH]c2c1 | 100.8 |
| C-C | CC(C)c1ccc2n[c][nH]c2c1 + [CH]1CC1 | 119.6 |
| C-H | [CH2]C(C)c1ccc2nc(C3CC3)[nH]c2c1 + hydrogen atom, [H] | 101.5 |
| C-H | C[C](C)c1ccc2nc(C3CC3)[nH]c2c1 + hydrogen atom, [H] | 86.6 |
| C-H | CC(C)c1[c]cc2nc(C3CC3)[nH]c2c1 + hydrogen atom, [H] | 112.3 |
| C-H | CC(C)c1c[c]c2nc(C3CC3)[nH]c2c1 + hydrogen atom, [H] | 114.1 |
| C-H | CC(C)c1ccc2nc([C]3CC3)[nH]c2c1 + hydrogen atom, [H] | 100.2 |
| C-H | CC(C)c1ccc2nc(C3[CH]C3)[nH]c2c1 + hydrogen atom, [H] | 108.9 |
| N-H | CC(C)c1ccc2c(c1)[N]C(C1CC1)=N2 + hydrogen atom, [H] | 95.1 |
| C-H | CC(C)c1[c]c2[nH]c(C3CC3)nc2cc1 + hydrogen atom, [H] | 112.8 |